**Conformers of CC(=O)CC(=O)Cc1ccc(C(F)(F)F)cc1, calculated (isolated molecules, atoms numbered as in the SMILES, hydrogens last, ±0.4 kJ/mol)**

conformer	shape	relative energy (kJ/mol)
1	C1-C2-C4-C5 -97°; C2-C4-C5-O6 105°; C4-C5-C7-C8 -63°; C5-C7-C8-C9 -77°; C10-C11-C12-F13 -80°	0.0
2	C1-C2-C4-C5 -161°; C2-C4-C5-O6 -127°; C4-C5-C7-C8 34°; C5-C7-C8-C9 -106°; C10-C11-C12-F13 -33°	0.4
3	C1-C2-C4-C5 -91°; C2-C4-C5-O6 96°; C4-C5-C7-C8 -72°; C5-C7-C8-C9 -66°; C10-C11-C12-F13 146°	0.5
4	C1-C2-C4-C5 -164°; C2-C4-C5-O6 -125°; C4-C5-C7-C8 35°; C5-C7-C8-C9 -105°; C10-C11-C12-F13 -11°	0.5
5	C1-C2-C4-C5 80°; C2-C4-C5-O6 -129°; C4-C5-C7-C8 -94°; C5-C7-C8-C9 -62°; C10-C11-C12-F13 31°	0.7